# Conformers (calculated, isolated molecules, atoms numbered as in the SMILES, hydrogens last, machine-learned potential, ±0.1 kcal/mol)

## OCc1cocc1O

conformer	shape	relative energy (kcal/mol)
1	H9-O1-C2-C3 -64°; O1-C2-C3-C4 136°; C6-C7-O8-H14 -161°; hydrogen bond O8-H···O1 2.13 Å	0.00
2	H9-O1-C2-C3 -178°; O1-C2-C3-C4 -179°; C6-C7-O8-H14 180°; hydrogen bond O8-H···O1 1.89 Å	2.18
3	H9-O1-C2-C3 -58°; O1-C2-C3-C4 -122°; C6-C7-O8-H14 1°	2.39
4	H9-O1-C2-C3 51°; O1-C2-C3-C4 -106°; C6-C7-O8-H14 0°	3.39
5	H9-O1-C2-C3 -179°; O1-C2-C3-C4 0°; C6-C7-O8-H14 0°	3.66

14
OCc1cocc1O conformer 1, 0.00 kcal/mol
O -1.0645 1.9373 -0.4151
C -1.4548 0.6219 -0.0060
C -0.2595 -0.2293 0.2396
C 0.0161 -1.0944 1.2479
O 1.2178 -1.6865 1.0651
C 1.7485 -1.1734 -0.0894
C 0.8815 -0.2824 -0.6285
O 1.0408 0.4269 -1.7728
H -0.5907 2.3423 0.3153
H -2.1023 0.6563 0.8712
H -2.0394 0.2387 -0.8407
H -0.5317 -1.3910 2.1238
H 2.7165 -1.5323 -0.3795
H 0.4217 1.1659 -1.7309

14
OCc1cocc1O conformer 2, 2.18 kcal/mol
O -1.7710 -1.2085 0.0493
C -0.8689 -0.7969 -0.9779
C 0.1821 0.0634 -0.3508
C 1.2195 0.6768 -0.9775
O 1.9789 1.3745 -0.1051
C 1.4171 1.2109 1.1298
C 0.3182 0.4192 1.0356
O -0.4757 0.0548 2.0693
H -2.4317 -1.7879 -0.3299
H -0.4160 -1.6733 -1.4462
H -1.4102 -0.2393 -1.7451
H 1.5330 0.7041 -2.0051
H 1.8964 1.7032 1.9530
H -1.1717 -0.5010 1.7006

14
OCc1cocc1O conformer 3, 2.39 kcal/mol
O 0.2646 -0.2436 -2.3863
C -0.7525 0.2343 -1.5190
C -0.4868 -0.1054 -0.0913
C -1.2425 -0.8056 0.7891
O -0.6398 -0.8949 2.0003
C 0.5549 -0.2380 1.8970
C 0.6855 0.2586 0.6427
O 1.6936 0.9712 0.0626
H 1.0945 0.1413 -2.0927
H -0.8660 1.3163 -1.6290
H -1.6791 -0.2326 -1.8450
H -2.2017 -1.2817 0.7010
H 1.1740 -0.2207 2.7740
H 2.4014 1.1009 0.6966

14
OCc1cocc1O conformer 4, 3.39 kcal/mol
O -0.6100 0.0544 -2.3903
C 0.4011 0.5859 -1.5435
C 0.1186 0.3649 -0.0979
C -0.2965 1.2789 0.8163
O -0.4816 0.7188 2.0332
C -0.1749 -0.6096 1.9047
C 0.1952 -0.8698 0.6258
O 0.5974 -2.0275 0.0439
H -1.4542 0.3789 -2.0713
H 0.5385 1.6551 -1.7256
H 1.3168 0.0741 -1.8308
H -0.4877 2.3343 0.7462
H -0.2614 -1.2111 2.7898
H 0.5985 -2.7273 0.6997

## C[Si](C)(C)CBc1ccco1

conformer	shape	relative energy (kcal/mol)
1	C1-Si2-C5-B6 62°; Si2-C5-B6-C7 -90°; C5-B6-C7-C8 173°	0.00
2	C1-Si2-C5-B6 177°; Si2-C5-B6-C7 -90°; C5-B6-C7-C8 174°	0.02
3	C1-Si2-C5-B6 173°; Si2-C5-B6-C7 88°; C5-B6-C7-C8 -171°	0.04
4	C1-Si2-C5-B6 63°; Si2-C5-B6-C7 -95°; C5-B6-C7-C8 -5°	1.24

## Nc1nc(CCc2cn[nH]c2)ccc1NC(=O)[C@H](F)C(F)F

conformer	shape	relative energy (kcal/mol)
1	H23-N1-C2-N3 -132°; N3-C4-C5-C6 61°; C4-C5-C6-C7 62°; C5-C6-C7-C8 -79°; C13-C14-N15-C16 13°	0.00
2	H23-N1-C2-N3 8°; N3-C4-C5-C6 -70°; C4-C5-C6-C7 179°; C5-C6-C7-C8 85°; C13-C14-N15-C16 -26°	0.34
3	H23-N1-C2-N3 10°; N3-C4-C5-C6 170°; C4-C5-C6-C7 -178°; C5-C6-C7-C8 -89°; C13-C14-N15-C16 -133°; hydrogen bond N1-H···O17 1.95 Å	0.54
4	H23-N1-C2-N3 132°; N3-C4-C5-C6 70°; C4-C5-C6-C7 -177°; C5-C6-C7-C8 72°; C13-C14-N15-C16 -31°	1.49
5	H23-N1-C2-N3 8°; N3-C4-C5-C6 -70°; C4-C5-C6-C7 178°; C5-C6-C7-C8 -75°; C13-C14-N15-C16 -38°	1.50

## CSC[C@H](O)C(F)(F)F

conformer	shape	relative energy (kcal/mol)
1	C1-S2-C3-C4 -70°; S2-C3-C4-O5 -54°; C3-C4-O5-H16 39°; C3-C4-C6-F7 59°	0.00
2	C1-S2-C3-C4 95°; S2-C3-C4-O5 48°; C3-C4-O5-H16 -48°; C3-C4-C6-F7 -46°	0.71
3	C1-S2-C3-C4 83°; S2-C3-C4-O5 -70°; C3-C4-O5-H16 175°; C3-C4-C6-F7 -66°	0.80
4	C1-S2-C3-C4 -100°; S2-C3-C4-O5 40°; C3-C4-O5-H16 -47°; C3-C4-C6-F7 -58°	1.22
5	C1-S2-C3-C4 153°; S2-C3-C4-O5 -63°; C3-C4-O5-H16 43°; C3-C4-C6-F7 58°	1.58

16
CSC[C@H](O)C(F)(F)F conformer 1, 0.00 kcal/mol
C -1.2160 -2.1127 -0.6216
S -0.9304 -0.6922 -1.6927
C 0.4754 0.0584 -0.8504
C 0.0755 0.6763 0.4853
O -0.9877 1.5779 0.3594
C 1.2396 1.4475 1.0806
F 1.6650 2.4223 0.2783
F 0.9185 1.9932 2.2504
F 2.2728 0.6176 1.2912
H -2.0262 -2.6818 -1.0698
H -0.3260 -2.7364 -0.5776
H -1.5121 -1.8122 0.3803
H 0.8346 0.8398 -1.5190
H 1.2640 -0.6802 -0.7156
H -0.1542 -0.1128 1.2098
H -1.5929 1.1953 -0.2887

16
CSC[C@H](O)C(F)(F)F conformer 2, 0.71 kcal/mol
C 0.1160 1.7424 1.4920
S 1.3497 0.4612 1.1980
C 0.3138 -0.9481 0.7410
C 0.1153 -1.1486 -0.7615
O 1.3195 -1.0895 -1.4699
C -0.8959 -0.1994 -1.3949
F -2.0156 -0.1228 -0.6598
F -1.2443 -0.6186 -2.6098
F -0.4174 1.0419 -1.5268
H 0.6634 2.6053 1.8636
H -0.4109 2.0179 0.5854
H -0.5847 1.4152 2.2565
H -0.6379 -0.8886 1.2659
H 0.8461 -1.8252 1.1046
H -0.2977 -2.1462 -0.9179
H 1.7807 -0.2968 -1.1664

16
CSC[C@H](O)C(F)(F)F conformer 3, 0.80 kcal/mol
C -2.5321 0.7432 -0.2285
S -1.1112 1.8408 -0.0717
C 0.1037 0.7282 0.6582
C 0.8319 -0.1370 -0.3510
O -0.0684 -1.0865 -0.8677
C 2.0095 -0.8516 0.2975
F 2.9408 0.0227 0.6905
F 1.6540 -1.5729 1.3585
F 2.5872 -1.6869 -0.5796
H -3.3528 1.3587 -0.5889
H -2.3332 -0.0578 -0.9318
H -2.7987 0.3321 0.7427
H -0.3801 0.0956 1.4018
H 0.8244 1.3645 1.1698
H 1.2516 0.4922 -1.1407
H 0.3732 -1.5853 -1.5590

16
CSC[C@H](O)C(F)(F)F conformer 4, 1.22 kcal/mol
C 1.8602 0.1281 -1.8359
S 0.0636 0.0603 -1.6758
C -0.1318 0.8966 -0.0801
C -0.3427 -0.0669 1.0940
O 0.4594 -1.2090 1.0151
C -1.8082 -0.4600 1.2349
F -2.5703 0.6295 1.4135
F -2.0013 -1.2593 2.2801
F -2.2644 -1.0935 0.1493
H 2.3464 -0.3985 -1.0189
H 2.1070 -0.3588 -2.7761
H 2.1985 1.1608 -1.8714
H -0.9675 1.5884 -0.1575
H 0.7700 1.4791 0.0949
H -0.0886 0.4415 2.0243
H 0.3697 -1.5382 0.1094

## NS(=O)(=O)[C@H]1CCCC[C@@H]1C(=O)O

conformer	shape	relative energy (kcal/mol)
1	H14-N1-S2-O3 19°; N1-S2-C5-C6 -78°; C9-C10-C11-O12 129°; C10-C11-O13-H26 -175°; S2 on C5 equatorial; C11 on C10 equatorial	0.00
2	H14-N1-S2-O3 -169°; N1-S2-C5-C6 132°; C9-C10-C11-O12 -103°; C10-C11-O13-H26 -179°; S2 on C5 equatorial; C11 on C10 equatorial; hydrogen bond N1-H···O12 2.17 Å	0.19
3	H14-N1-S2-O3 9°; N1-S2-C5-C6 -68°; C9-C10-C11-O12 -58°; C10-C11-O13-H26 179°; S2 on C5 equatorial; C11 on C10 equatorial	0.45
4	H14-N1-S2-O3 -8°; N1-S2-C5-C6 68°; C9-C10-C11-O12 -70°; C10-C11-O13-H26 -179°; S2 on C5 equatorial; C11 on C10 equatorial	0.59
5	H14-N1-S2-O3 -1°; N1-S2-C5-C6 64°; C9-C10-C11-O12 -127°; C10-C11-O13-H26 179°; S2 on C5 axial; C11 on C10 axial	0.92

## C=CC(CS)(OC)OC

conformer	shape	relative energy (kcal/mol)
1	C1-C2-C3-C4 -108°; C2-C3-C4-S5 -53°; C3-C4-S5-H15 79°; C2-C3-O6-C7 179°; C2-C3-O8-C9 -57°	0.00
2	C1-C2-C3-C4 -113°; C2-C3-C4-S5 -161°; C3-C4-S5-H15 56°; C2-C3-O6-C7 -180°; C2-C3-O8-C9 -62°	0.61
3	C1-C2-C3-C4 -118°; C2-C3-C4-S5 -65°; C3-C4-S5-H15 139°; C2-C3-O6-C7 -58°; C2-C3-O8-C9 178°	0.76
4	C1-C2-C3-C4 -139°; C2-C3-C4-S5 179°; C3-C4-S5-H15 49°; C2-C3-O6-C7 -76°; C2-C3-O8-C9 -70°	1.26
5	C1-C2-C3-C4 -24°; C2-C3-C4-S5 -66°; C3-C4-S5-H15 -176°; C2-C3-O6-C7 53°; C2-C3-O8-C9 179°	1.42